# Calculated reaction enthalpies from bond strengths (gas phase, 298.15 K, bond dissociation enthalpies in kJ/mol, from a machine-learned potential, ±2 kJ/mol)

NCNCBr + water (O) -> ONCBr + methylamine (CN)
Broken: N-C in NCNCBr 350, O-H in water (O) 496
Formed: N-O in ONCBr 272, C-H in methylamine (CN) 388
ΔH = 846 - 660 = 186 kJ/mol

CC(C)(C)COC(=O)c1cccc(F)c1 + chlorine (ClCl) -> hydrogen chloride (Cl) + CC(C)(C)COC(=O)c1cccc(F)c1Cl
Broken: H-C in CC(C)(C)COC(=O)c1cccc(F)c1 486, Cl-Cl in chlorine (ClCl) 242
Formed: H-Cl in hydrogen chloride (Cl) 431, C-Cl in CC(C)(C)COC(=O)c1cccc(F)c1Cl 388
ΔH = 728 - 819 = -91 kJ/mol